## Calculated electron affinities of radicals (gas phase, 298.15 K, machine-learned potential, ±0.4 kcal/mol)

radical: anion | electron affinity (kcal/mol)
- CC(C)C=C[NH]: CC(C)C=C[NH-] | 27.0
- O=CN1CCC([S])OC1: O=CN1CCC([S-])OC1 | 63.3